Distorted molecules: computed positions (Å) and forces (eV/Å, ±0.009); atoms in the order of the SMILES, hydrogens last

# N#CC/C=C\C=N\[C@H]1CO1

Energy above the relaxed shape: 1.31 eV

atom  x (Å)  y (Å)  z (Å)  Fx (eV/Å)  Fy (eV/Å)  Fz (eV/Å)
N1    2.73   -1.28  -3.37  -0.01      0.01       -0.02
C2    2.57   -0.85  -2.31  0.06       -0.08      0.03
C3    2.36   -0.27  -0.98  0.77       -0.29      -0.39
C4    1.65   1.06   -1.08  5.01       -2.63      -2.30
C5    0.59   1.19   -0.43  -6.19      9.24       0.37
C6    -0.26  0.52   0.42   -0.50      -3.24      1.63
N7    -1.33  0.96   0.96   0.26       0.50       -0.36
C8    -2.06  0.07   1.79   0.07       -0.10      0.02
C9    -2.90  -0.97  1.20   0.03       -0.02      -0.01
O10   -1.67  -1.30  1.87   -0.08      0.05       0.01
H11   3.34   -0.13  -0.52  0.04       -0.06      -0.01
H12   1.81   -0.99  -0.38  -0.02      0.04       -0.01
H13   2.13   1.79   -1.71  -0.31      0.12       0.16
H14   0.11   2.38   -0.59  1.25       -3.23      0.50
H15   0.06   -0.50  0.60   -0.39      -0.36      0.40
H16   -2.36  0.51   2.73   0.02       0.02       -0.03
H17   -2.87  -1.10  0.12   0.00       0.00       0.00
H18   -3.80  -1.29  1.70   -0.01      0.01       0.00

# CC#C[C@H](Cc1ccc(Cl)cc1)C(=O)O

Energy above the relaxed shape: 6.75 eV

atom  x (Å)  y (Å)  z (Å)  Fx (eV/Å)  Fy (eV/Å)  Fz (eV/Å)
C1    2.52   3.36   2.48   3.86       7.79       8.79
C2    2.05   2.30   1.93   -0.54      1.11       0.14
C3    1.62   1.40   1.39   -5.39      -8.35      -5.74
C4    0.77   0.34   0.64   5.17       -1.57      0.43
C5    -0.46  0.76   -0.05  -1.95      2.82       -0.75
C6    -1.05  -0.24  -1.00  -0.47      0.92       2.12
C7    -0.70  -0.25  -2.24  3.77       -2.78      -7.47
C8    -1.11  -1.46  -3.11  3.63       5.97       -2.94
C9    -2.08  -2.21  -2.71  -2.83      -4.37      1.06
Cl10  -2.69  -3.56  -3.65  0.11       0.10       -0.44
C11   -2.58  -2.17  -1.39  4.81       3.84       -4.56
C12   -2.07  -1.13  -0.78  -2.22      1.13       9.85
C13   0.57   -0.80  1.64   8.25       0.65       -5.39
O14   -0.38  -0.99  2.18   -7.15      -1.98      4.91
O15   1.73   -1.77  1.66   2.54       9.92       -7.59
H16   3.54   3.13   2.83   0.15       0.64       -0.68
H17   2.46   4.43   2.17   -0.04      -1.25      -0.85
H18   2.16   3.59   3.70   0.13       -0.98      -3.03
H19   1.51   -0.22  -0.11  -1.43      1.52       1.11
H20   -0.23  1.71   -0.64  -0.02      -1.31      0.62
H21   -1.26  1.12   0.63   0.55       -0.46      0.14
H22   0.18   0.29   -2.72  -1.49      -0.31      0.95
H23   -0.73  -1.42  -4.22  -0.73      -0.44      2.45
H24   -3.32  -2.69  -1.09  -5.02      -3.77      2.24
H25   -2.50  -1.00  0.46   1.06       -0.42      -3.52
H26   1.36   -2.27  2.19   -4.76      -8.44      8.16